Computed dissociation curves of N[C@@H](Br)CO and Clc1ccccc1, N···Cl (isolated molecules, molecules kept rigid in the shapes that they have in contact, zero with the same shapes far apart, ±0.4 kJ/mol):

distance (Å): interaction energy (kJ/mol)
3.09: -9
3.29: -17
3.49: -19
3.69: -18
3.89: -15
4.19: -12
4.49: -9
4.99: -6
5.49: -4
6.49: -2
7.49: -1
9.49: 0